## Deprotonation enthalpies of C=Cc1nc(Cc2ccccc2)c[nH]1 (computed, gas phase, 298.15 K, machine-learned potential, ±2 kJ/mol)

ion formed: atom | deprotonation enthalpy (kJ/mol)
- C=Cc1nc(Cc2ccccc2)c[n-]1: N | 1434